Reaction thermochemistry, computed (isolated molecules, 298.15 K, ±2 to 5 kJ/mol)

{"reaction": "CCOC(=O)N(C(=O)CN(C)C)C1CC(P(C)C)OS1 + ClCl (chlorine) -> CCOC(=O)N(C(=O)C(Cl)N(C)C)C1CC(P(C)C)OS1 + Cl (hydrogen chloride)", "heat_of_reaction_kj_per_mol": -127, "gibbs_energy_of_reaction_kj_per_mol": -125}
{"reaction": "CCOC(=O)N(C(=O)CN(C)C)C1CC(P(C)C)OS1 + O (water) -> CCO (ethanol) + CN(C)CC(=O)N(C(=O)O)C1CC(P(C)C)OS1", "heat_of_reaction_kj_per_mol": 19, "gibbs_energy_of_reaction_kj_per_mol": 11}
{"reaction": "CCOC(=O)N(C(O)c1cnnnc1)[Si](C)(C)CC(N)=O + O (water) -> CCOC(=O)N(C(O)c1cnnnc1)[Si](C)(C)CC(=O)O + N (ammonia)", "heat_of_reaction_kj_per_mol": 16, "gibbs_energy_of_reaction_kj_per_mol": 14}
{"reaction": "CCOC(=O)N(C(O)c1cnnnc1)[Si](C)(C)CC(N)=O + O (water) -> CCOC(=O)O + C[Si](C)(CC(N)=O)NC(O)c1cnnnc1", "heat_of_reaction_kj_per_mol": 28, "gibbs_energy_of_reaction_kj_per_mol": 17}
{"reaction": "CCOC(C(=O)Nc1cscn1)N(C)C(=O)c1ccccc1 + O[N+](=O)[O-] (nitric acid) -> CCOC(C(=O)Nc1cscn1)N(C)C(=O)c1ccccc1[N+](=O)[O-] + O (water)", "heat_of_reaction_kj_per_mol": -103, "gibbs_energy_of_reaction_kj_per_mol": -97}
{"reaction": "CCOC(C(=O)Nc1cscn1)N(C)C(=O)c1ccccc1 + ClCl (chlorine) -> CC(Cl)OC(C(=O)Nc1cscn1)N(C)C(=O)c1ccccc1 + Cl (hydrogen chloride)", "heat_of_reaction_kj_per_mol": -141, "gibbs_energy_of_reaction_kj_per_mol": -137}
{"reaction": "CCOC(C(=O)OC)(c1ncon1)S(=O)(=O)c1ccncn1 + O[N+](=O)[O-] (nitric acid) -> CCOC(C(=O)OC)(c1ncon1)S(=O)(=O)c1cc([N+](=O)[O-])ncn1 + O (water)", "heat_of_reaction_kj_per_mol": -103, "gibbs_energy_of_reaction_kj_per_mol": -94}
{"reaction": "CCOC(C(=O)OC)(c1ncon1)S(=O)(=O)c1ccncn1 + O[N+](=O)[O-] (nitric acid) -> CCOC(C(=O)OC)(c1ncon1)S(=O)(=O)c1ncncc1[N+](=O)[O-] + O (water)", "heat_of_reaction_kj_per_mol": -73, "gibbs_energy_of_reaction_kj_per_mol": -64}
{"reaction": "CCOC(C(=O)c1nnc(COC)c(CO)n1)c1nnon1 + ClCl (chlorine) -> COCc1nnc(C(=O)C(OC(C)Cl)c2nnon2)nc1CO + Cl (hydrogen chloride)", "heat_of_reaction_kj_per_mol": -138, "gibbs_energy_of_reaction_kj_per_mol": -134}
{"reaction": "CCOC(C(=O)c1nnc(COC)c(CO)n1)c1nnon1 -> CCOC(C(=O)c1nnc(COC)c(C=O)n1)c1nnon1 + [H][H] (hydrogen)", "heat_of_reaction_kj_per_mol": 106, "gibbs_energy_of_reaction_kj_per_mol": 70}
{"reaction": "CCOC(C)C1CC1Cl + C (methane) -> CC1CC1Cl + CCOCC (diethyl ether)", "heat_of_reaction_kj_per_mol": 26, "gibbs_energy_of_reaction_kj_per_mol": 17}
{"reaction": "CCOC(C)C1CC1Cl -> CCOC(C)C1C=C1 + Cl (hydrogen chloride)", "heat_of_reaction_kj_per_mol": 162, "gibbs_energy_of_reaction_kj_per_mol": 115}
{"reaction": "CCOC(C)C1CCOc2[nH]cc(C)c21 + ClCl (chlorine) -> CCOC(C)C1(Cl)CCOc2[nH]cc(C)c21 + Cl (hydrogen chloride)", "heat_of_reaction_kj_per_mol": -141, "gibbs_energy_of_reaction_kj_per_mol": -138}
{"reaction": "CCOC(C)C1CCOc2[nH]cc(C)c21 + O[N+](=O)[O-] (nitric acid) -> CCOC(C)C1CCOc2[nH]c([N+](=O)[O-])c(C)c21 + O (water)", "heat_of_reaction_kj_per_mol": -145, "gibbs_energy_of_reaction_kj_per_mol": -139}
{"reaction": "CCOC(C)OC1CC1(F)Sc1ncn[nH]1 + [H][H] (hydrogen) -> CCOC(C)OCC(C)(F)Sc1ncn[nH]1", "heat_of_reaction_kj_per_mol": -156, "gibbs_energy_of_reaction_kj_per_mol": -126}
{"reaction": "CCOC(C)OC1CC1(F)Sc1ncn[nH]1 + [H][H] (hydrogen) -> CCOC(C)OCCC(F)Sc1ncn[nH]1", "heat_of_reaction_kj_per_mol": -141, "gibbs_energy_of_reaction_kj_per_mol": -113}